**Computed conformers (isolated molecules, atoms numbered as in the SMILES, hydrogens last, from a machine-learned potential, ±0.004 eV)**

**N=C(CC1CC1)OCC=O**

conformer: shape | energy above the lowest (eV)
1: N1-C2-C3-C4 8°; C2-C3-C4-C5 -81°; N1-C2-O7-C8 -2°; C2-O7-C8-C9 69°; O7-C8-C9-O10 -176° | 0.000
2: N1-C2-C3-C4 -103°; C2-C3-C4-C5 -85°; N1-C2-O7-C8 7°; C2-O7-C8-C9 74°; O7-C8-C9-O10 6° | 0.070
3: N1-C2-C3-C4 -8°; C2-C3-C4-C5 151°; N1-C2-O7-C8 -1°; C2-O7-C8-C9 180°; O7-C8-C9-O10 -1° | 0.078
4: N1-C2-C3-C4 -106°; C2-C3-C4-C5 -154°; N1-C2-O7-C8 -5°; C2-O7-C8-C9 -75°; O7-C8-C9-O10 -5° | 0.080

**CO[C@@H]1C[C@@H]2CNC[C@@]2(F)[C@](CN)(NC(C)=O)C1**

1: C1-O2-C3-C4 -163°; C9-C11-C12-N13 143°; C11-C12-N13-H33 73°; C9-C11-N14-C15 172°; C11-N14-C15-C16 171°; O2 on C3 equatorial; C6 on C5 equatorial; C8 on C9 equatorial; F10 on C9 axial; C12 on C11 axial; N14 on C11 equatorial; hydrogen bond N13-H···O17 2.07 Å | 0.000
2: C1-O2-C3-C4 -164°; C9-C11-C12-N13 -172°; C11-C12-N13-H33 82°; C9-C11-N14-C15 80°; C11-N14-C15-C16 -171°; O2 on C3 equatorial; C6 on C5 equatorial; C8 on C9 equatorial; F10 on C9 axial; C12 on C11 axial; N14 on C11 equatorial | 0.009
3: C1-O2-C3-C4 -70°; C9-C11-C12-N13 -79°; C11-C12-N13-H33 167°; C9-C11-N14-C15 173°; C11-N14-C15-C16 168°; O2 on C3 equatorial; C6 on C5 equatorial; C8 on C9 equatorial; F10 on C9 axial; C12 on C11 axial; N14 on C11 equatorial | 0.024
4: C1-O2-C3-C4 -71°; C9-C11-C12-N13 -168°; C11-C12-N13-H33 -49°; C9-C11-N14-C15 79°; C11-N14-C15-C16 -173°; O2 on C3 equatorial; C6 on C5 equatorial; C8 on C9 equatorial; F10 on C9 axial; C12 on C11 axial; N14 on C11 equatorial | 0.041
5: C1-O2-C3-C4 70°; C9-C11-C12-N13 -80°; C11-C12-N13-H33 166°; C9-C11-N14-C15 174°; C11-N14-C15-C16 169°; O2 on C3 equatorial; C6 on C5 equatorial; C8 on C9 equatorial; F10 on C9 axial; C12 on C11 axial; N14 on C11 equatorial | 0.104

**CO[C@@H]1C[C@H]2CNC[C@@]2(F)[C@@](CN)(NC(C)=O)C1**

1: C1-O2-C3-C4 -162°; C9-C11-C12-N13 81°; C11-C12-N13-H33 163°; C9-C11-N14-C15 81°; C11-N14-C15-C16 179°; O2 on C3 axial; C6 on C5 equatorial; C8 on C9 axial; F10 on C9 equatorial; C12 on C11 axial; N14 on C11 equatorial; hydrogen bond N14-H···N13 2.04 Å | 0.000
2: C1-O2-C3-C4 -165°; C9-C11-C12-N13 80°; C11-C12-N13-H33 162°; C9-C11-N14-C15 -175°; C11-N14-C15-C16 159°; O2 on C3 axial; C6 on C5 equatorial; C8 on C9 axial; F10 on C9 equatorial; C12 on C11 axial; N14 on C11 equatorial | 0.098
3: C1-O2-C3-C4 -72°; C9-C11-C12-N13 -169°; C11-C12-N13-H33 70°; C9-C11-N14-C15 80°; C11-N14-C15-C16 -174°; O2 on C3 axial; C6 on C5 equatorial; C8 on C9 axial; F10 on C9 equatorial; C12 on C11 axial; N14 on C11 equatorial | 0.106
4: C1-O2-C3-C4 -79°; C9-C11-C12-N13 81°; C11-C12-N13-H33 160°; C9-C11-N14-C15 -175°; C11-N14-C15-C16 160°; O2 on C3 axial; C6 on C5 equatorial; C8 on C9 axial; F10 on C9 equatorial; C12 on C11 axial; N14 on C11 equatorial | 0.139
5: C1-O2-C3-C4 -161°; C9-C11-C12-N13 -168°; C11-C12-N13-H33 -50°; C9-C11-N14-C15 166°; C11-N14-C15-C16 176°; O2 on C3 axial; C6 on C5 equatorial; C8 on C9 axial; F10 on C9 equatorial; C12 on C11 axial; N14 on C11 equatorial; hydrogen bond N13-H···O17 2.15 Å | 0.148

**CO[C@@H]1C[C@H]2CNC[C@@]2(F)[C@](CN)(NC(C)=O)C1**

1: C1-O2-C3-C4 -165°; C9-C11-C12-N13 -176°; C11-C12-N13-H33 -157°; C9-C11-N14-C15 93°; C11-N14-C15-C16 -171°; O2 on C3 axial; C6 on C5 equatorial; C8 on C9 axial; F10 on C9 equatorial; C12 on C11 equatorial; N14 on C11 axial; hydrogen bond N13-H···O17 2.19 Å; hydrogen bond N14-H···O2 1.98 Å | 0.000
2: C1-O2-C3-C4 -162°; C9-C11-C12-N13 -54°; C11-C12-N13-H33 -53°; C9-C11-N14-C15 -173°; C11-N14-C15-C16 175°; O2 on C3 axial; C6 on C5 equatorial; C8 on C9 axial; F10 on C9 equatorial; C12 on C11 equatorial; N14 on C11 axial | 0.075
3: C1-O2-C3-C4 -164°; C9-C11-C12-N13 -172°; C11-C12-N13-H33 72°; C9-C11-N14-C15 89°; C11-N14-C15-C16 -172°; O2 on C3 axial; C6 on C5 equatorial; C8 on C9 axial; F10 on C9 equatorial; C12 on C11 equatorial; N14 on C11 axial; hydrogen bond N13-H···O17 2.24 Å; hydrogen bond N14-H···O2 1.99 Å | 0.076
4: C1-O2-C3-C4 -80°; C9-C11-C12-N13 78°; C11-C12-N13-H33 66°; C9-C11-N14-C15 -170°; C11-N14-C15-C16 173°; O2 on C3 axial; C6 on C5 equatorial; C8 on C9 axial; F10 on C9 equatorial; C12 on C11 equatorial; N14 on C11 axial | 0.140
5: C1-O2-C3-C4 -163°; C9-C11-C12-N13 -74°; C11-C12-N13-H33 180°; C9-C11-N14-C15 179°; C11-N14-C15-C16 169°; O2 on C3 equatorial; C6 on C5 axial; C8 on C9 equatorial; F10 on C9 axial; C12 on C11 axial; N14 on C11 equatorial | 0.145

**O/C=N\CCCO**

1: H8-O1-C2-N3 -1°; C2-N3-C4-C5 -173°; N3-C4-C5-C6 -55°; C4-C5-C6-O7 75°; C5-C6-O7-H16 -46°; hydrogen bond O7-H···N3 2.01 Å | 0.000
2: H8-O1-C2-N3 9°; C2-N3-C4-C5 -78°; N3-C4-C5-C6 136°; C4-C5-C6-O7 -65°; C5-C6-O7-H16 170°; hydrogen bond O1-H···O7 1.87 Å | 0.013
3: H8-O1-C2-N3 -179°; C2-N3-C4-C5 164°; N3-C4-C5-C6 56°; C4-C5-C6-O7 -74°; C5-C6-O7-H16 46°; hydrogen bond O7-H···N3 2.01 Å | 0.022

**NNCC(=O)Oc1nnns1**

1: H12-N1-N2-C3 90°; N1-N2-C3-C4 -62°; N2-C3-C4-O5 -12°; C3-C4-O6-C7 179°; C4-O6-C7-N8 -179° | 0.000
2: H12-N1-N2-C3 96°; N1-N2-C3-C4 -56°; N2-C3-C4-O5 157°; C3-C4-O6-C7 -180°; C4-O6-C7-N8 -178° | 0.043
3: H12-N1-N2-C3 91°; N1-N2-C3-C4 -169°; N2-C3-C4-O5 18°; C3-C4-O6-C7 -176°; C4-O6-C7-N8 178° | 0.133
4: H12-N1-N2-C3 -85°; N1-N2-C3-C4 -168°; N2-C3-C4-O5 21°; C3-C4-O6-C7 -177°; C4-O6-C7-N8 178° | 0.147